Calculated conformers (isolated molecules, atoms numbered as in the SMILES, hydrogens last, ±0.4 kJ/mol)

**C[C@@H]1C[C@@H](C#N)N[C@@H]1CNCCNc1nnon1**

conformer: shape, ΔE (kJ/mol)
- 1: N7-C8-C9-N10 56°; C8-C9-N10-C11 -175°; C9-N10-C11-C12 -78°; N10-C11-C12-N13 -53°; C11-C12-N13-C14 176°, 0.00
- 2: N7-C8-C9-N10 -58°; C8-C9-N10-C11 148°; C9-N10-C11-C12 -58°; N10-C11-C12-N13 -45°; C11-C12-N13-C14 -169°; hydrogen bond N13-H···N7 2.19 Å, 7.20
- 3: N7-C8-C9-N10 59°; C8-C9-N10-C11 71°; C9-N10-C11-C12 -170°; N10-C11-C12-N13 55°; C11-C12-N13-C14 71°, 7.64
- 4: N7-C8-C9-N10 -54°; C8-C9-N10-C11 173°; C9-N10-C11-C12 -179°; N10-C11-C12-N13 57°; C11-C12-N13-C14 -177°, 16.05

**C[C@@H]1C[C@H](C#N)N[C@@H]1CNCCNc1nnon1**

- 1: N7-C8-C9-N10 55°; C8-C9-N10-C11 -174°; C9-N10-C11-C12 -78°; N10-C11-C12-N13 -52°; C11-C12-N13-C14 175°, 0.00
- 2: N7-C8-C9-N10 -52°; C8-C9-N10-C11 175°; C9-N10-C11-C12 80°; N10-C11-C12-N13 55°; C11-C12-N13-C14 -168°, 3.98
- 3: N7-C8-C9-N10 52°; C8-C9-N10-C11 62°; C9-N10-C11-C12 168°; N10-C11-C12-N13 -55°; C11-C12-N13-C14 -180°, 6.52
- 4: N7-C8-C9-N10 67°; C8-C9-N10-C11 83°; C9-N10-C11-C12 -158°; N10-C11-C12-N13 54°; C11-C12-N13-C14 63°, 7.40
- 5: N7-C8-C9-N10 176°; C8-C9-N10-C11 -178°; C9-N10-C11-C12 79°; N10-C11-C12-N13 53°; C11-C12-N13-C14 -175°, 10.90

**CS(=O)(=O)[C@@](O)(c1nc(Cl)no1)[C@@]1(N)C[C@H]1S**

- 1: C1-S2-C5-O6 -37°; S2-C5-O6-H21 177°; S2-C5-C7-N8 -77°; S2-C5-C13-N14 -44°; C5-C13-N14-H22 -53°, 0.00
- 2: C1-S2-C5-O6 -53°; S2-C5-O6-H21 -89°; S2-C5-C7-N8 -8°; S2-C5-C13-N14 74°; C5-C13-N14-H22 -78°; hydrogen bond O6-H···N14 1.96 Å; hydrogen bond N14-H···O4 2.13 Å, 2.06
- 3: C1-S2-C5-O6 -39°; S2-C5-O6-H21 102°; S2-C5-C7-N8 -88°; S2-C5-C13-N14 -39°; C5-C13-N14-H22 -54°; hydrogen bond O6-H···N8 2.19 Å, 4.62
- 4: C1-S2-C5-O6 67°; S2-C5-O6-H21 55°; S2-C5-C7-N8 91°; S2-C5-C13-N14 -49°; C5-C13-N14-H22 57°; hydrogen bond O6-H···O4 2.26 Å, 9.81
- 5: C1-S2-C5-O6 -151°; S2-C5-O6-H21 36°; S2-C5-C7-N8 102°; S2-C5-C13-N14 -50°; C5-C13-N14-H22 130°; hydrogen bond O6-H···O3 1.99 Å, 10.88

**CS(=O)(=O)[C@@](O)(c1nc(Cl)no1)[C@]1(N)C[C@@H]1S**

- 1: C1-S2-C5-O6 -42°; S2-C5-O6-H21 -81°; S2-C5-C7-N8 -51°; S2-C5-C13-N14 -59°; C5-C13-N14-H22 -64°, 0.00
- 2: C1-S2-C5-O6 179°; S2-C5-O6-H21 57°; S2-C5-C7-N8 63°; S2-C5-C13-N14 62°; C5-C13-N14-H22 -59°; hydrogen bond N14-H···O3 2.17 Å, 12.92
- 3: C1-S2-C5-O6 -60°; S2-C5-O6-H21 -87°; S2-C5-C7-N8 50°; S2-C5-C13-N14 76°; C5-C13-N14-H22 156°; hydrogen bond O6-H···N14 1.98 Å; hydrogen bond N14-H···O4 2.26 Å, 13.31
- 4: C1-S2-C5-O6 -29°; S2-C5-O6-H21 -80°; S2-C5-C7-N8 113°; S2-C5-C13-N14 -55°; C5-C13-N14-H22 -85°, 13.86
- 5: C1-S2-C5-O6 -57°; S2-C5-O6-H21 -88°; S2-C5-C7-N8 -117°; S2-C5-C13-N14 76°; C5-C13-N14-H22 -80°; hydrogen bond O6-H···N14 1.96 Å; hydrogen bond N14-H···O4 2.22 Å, 16.39

**NCC1(/N=N/c2nncn2/C=N/c2ccc(N)nc2)CCCC1**

- 1: H24-N1-C2-C3 70°; N1-C2-C3-N4 61°; C2-C3-N4-N5 -139°; N4-N5-C6-N7 145°; C9-N10-C11-N12 -14°, 0.00
- 2: H24-N1-C2-C3 72°; N1-C2-C3-N4 -65°; C2-C3-N4-N5 139°; N4-N5-C6-N7 -18°; C9-N10-C11-N12 4°, 10.08
- 3: H24-N1-C2-C3 -64°; N1-C2-C3-N4 -57°; C2-C3-N4-N5 -139°; N4-N5-C6-N7 -6°; C9-N10-C11-N12 1°, 11.68
- 4: H24-N1-C2-C3 -63°; N1-C2-C3-N4 -70°; C2-C3-N4-N5 103°; N4-N5-C6-N7 175°; C9-N10-C11-N12 1°, 12.33
- 5: H24-N1-C2-C3 80°; N1-C2-C3-N4 -172°; C2-C3-N4-N5 -75°; N4-N5-C6-N7 15°; C9-N10-C11-N12 -3°, 18.31

**C=C[C@@H](N)C(=O)OCC(F)(F)F**

- 1: C1-C2-C3-N4 5°; C2-C3-N4-H17 69°; C2-C3-C5-O6 -115°; C3-C5-O7-C8 -178°; C5-O7-C8-C9 176°, 0.00
- 2: C1-C2-C3-N4 122°; C2-C3-N4-H17 75°; C2-C3-C5-O6 -89°; C3-C5-O7-C8 -177°; C5-O7-C8-C9 -174°, 2.93